## Conformers of N#CCC(=O)Nc1cccc(-c2ccccc2)c1, calculated (gas phase, atoms numbered as in the SMILES, hydrogens last, ±0.1 kcal/mol)

conformer: shape, energy above the lowest (kcal/mol)
1: C2-C3-C4-O5 -179°; C3-C4-N6-C7 -179°; C4-N6-C7-C8 171°; C10-C11-C12-C13 36°, 0.00
2: C2-C3-C4-O5 179°; C3-C4-N6-C7 180°; C4-N6-C7-C8 -1°; C10-C11-C12-C13 -142°, 0.12